# Conformers (calculated, isolated molecules, atoms numbered as in the SMILES, hydrogens last, ±0.4 kJ/mol)

## C=C[C@@H]1CC[C@H](O)C1=O

| conformer | shape | ΔE (kJ/mol) |
| --- | --- | --- |
| 1 | C1-C2-C3-C4 -4°; C5-C6-O7-H19 -140°; hydrogen bond O7-H···O9 2.24 Å | 0.0 |
| 2 | C1-C2-C3-C4 -131°; C5-C6-O7-H19 -137°; hydrogen bond O7-H···O9 2.21 Å | 1.7 |
| 3 | C1-C2-C3-C4 -121°; C5-C6-O7-H19 -163° | 4.8 |
| 4 | C1-C2-C3-C4 113°; C5-C6-O7-H19 -167° | 10.6 |
| 5 | C1-C2-C3-C4 120°; C5-C6-O7-H19 -60° | 22.7 |

## C=C[C@@H]1CC[C@H](OC)C1=O

| conformer | shape | ΔE (kJ/mol) |
| --- | --- | --- |
| 1 | C1-C2-C3-C4 -13°; C5-C6-O7-C8 174° | 0.0 |
| 2 | C1-C2-C3-C4 -126°; C5-C6-O7-C8 173° | 1.0 |
| 3 | C1-C2-C3-C4 -4°; C5-C6-O7-C8 164° | 4.4 |
| 4 | C1-C2-C3-C4 120°; C5-C6-O7-C8 173° | 5.9 |
| 5 | C1-C2-C3-C4 120°; C5-C6-O7-C8 163° | 6.1 |

## C=C[C@@H]1CC[C@@H](S(C)(=O)=O)C1=O

| conformer | shape | ΔE (kJ/mol) |
| --- | --- | --- |
| 1 | C1-C2-C3-C4 -11°; C5-C6-S7-C8 -176° | 0.0 |
| 2 | C1-C2-C3-C4 -120°; C5-C6-S7-C8 -176° | 1.2 |
| 3 | C1-C2-C3-C4 -2°; C5-C6-S7-C8 -178° | 1.7 |
| 4 | C1-C2-C3-C4 126°; C5-C6-S7-C8 -177° | 3.7 |
| 5 | C1-C2-C3-C4 117°; C5-C6-S7-C8 -175° | 7.1 |

## C=C[C@@H]1CC[C@H](S(C)(=O)=O)C1=O

| conformer | shape | ΔE (kJ/mol) |
| --- | --- | --- |
| 1 | C1-C2-C3-C4 -124°; C5-C6-S7-C8 177° | 0.0 |
| 2 | C1-C2-C3-C4 -11°; C5-C6-S7-C8 178° | 1.3 |
| 3 | C1-C2-C3-C4 -127°; C5-C6-S7-C8 179° | 4.7 |
| 4 | C1-C2-C3-C4 80°; C5-C6-S7-C8 175° | 6.8 |
| 5 | C1-C2-C3-C4 -4°; C5-C6-S7-C8 177° | 6.8 |